Computed conformers (gas phase, atoms numbered as in the SMILES, hydrogens last, from a machine-learned potential, ±0.1 kcal/mol)

CC(C)(C)[C@@H]1NC[C@@H](F)[C@@H]2NCNC[C@@]21C=O:

conformer	shape	ΔE (kcal/mol)
1	C1-C2-C5-N6 -73°; C14-C15-C16-O17 12°; C2 on C5 equatorial; F9 on C8 equatorial; N11 on C10 equatorial; C14 on C15 axial; C16 on C15 equatorial; C8 on C10 axial; C16 on C15 axial; C5 on C15 equatorial	0.00
2	C1-C2-C5-N6 -69°; C14-C15-C16-O17 177°; C2 on C5 equatorial; F9 on C8 equatorial; N11 on C10 equatorial; C14 on C15 axial; C16 on C15 equatorial; C8 on C10 axial; C16 on C15 axial; C5 on C15 equatorial	1.58
3	C1-C2-C5-N6 45°; C14-C15-C16-O17 168°; C2 on C5 equatorial; F9 on C8 equatorial; N11 on C10 equatorial; C14 on C15 axial; C16 on C15 equatorial; C8 on C10 axial; C16 on C15 axial; C5 on C15 equatorial	1.95
4	C1-C2-C5-N6 175°; C14-C15-C16-O17 -16°; C2 on C5 equatorial; F9 on C8 equatorial; N11 on C10 equatorial; C14 on C15 axial; C16 on C15 equatorial; C8 on C10 axial; C16 on C15 axial; C5 on C15 equatorial	5.07
5	C1-C2-C5-N6 55°; C14-C15-C16-O17 10°	6.57

CC(C)(C)[C@@H]1NC[C@H](F)[C@@H]2NCNC[C@@]21C=O:

conformer	shape	ΔE (kcal/mol)
1	C1-C2-C5-N6 174°; C14-C15-C16-O17 164°; C2 on C5 equatorial; F9 on C8 axial; N11 on C10 equatorial; C14 on C15 axial; C16 on C15 equatorial; C8 on C10 axial; C16 on C15 axial; C5 on C15 equatorial	0.00
2	C1-C2-C5-N6 -66°; C14-C15-C16-O17 -6°; C2 on C5 equatorial; F9 on C8 axial; N11 on C10 equatorial; C14 on C15 axial; C16 on C15 equatorial; C8 on C10 axial; C16 on C15 axial; C5 on C15 equatorial	4.94
3	C1-C2-C5-N6 177°; C14-C15-C16-O17 173°	8.18

CC(C)(C)[C@@H]1NC[C@@]2(Cl)CCCN[C@@H]12:

conformer	shape	ΔE (kcal/mol)
1	C1-C2-C5-N6 179°	0.00
2	C1-C2-C5-N6 -62°	2.17
3	C1-C2-C5-N6 58°	3.56
4	C1-C2-C5-N6 -64°	5.70

CC(C)(C)[C@@H]1NC[C@@]2(Cl)CCCN[C@H]12:

conformer	shape	ΔE (kcal/mol)
1	C1-C2-C5-N6 -55°; C7 on C8 equatorial; Cl9 on C8 axial; C5 on C14 equatorial	0.00
2	C1-C2-C5-N6 68°; C7 on C8 equatorial; Cl9 on C8 axial; C5 on C14 equatorial	1.58
3	C1-C2-C5-N6 -171°	6.09
4	C1-C2-C5-N6 63°	7.42

CC(C)(C)[C@@H]1NC[C@]2(Cl)CCCN[C@@H]12:

conformer	shape	ΔE (kcal/mol)
1	C1-C2-C5-N6 61°; C7 on C8 equatorial; Cl9 on C8 axial; C5 on C14 equatorial	0.00
2	C1-C2-C5-N6 -173°; C7 on C8 equatorial; Cl9 on C8 axial; C5 on C14 equatorial	2.83
3	C1-C2-C5-N6 63°; C7 on C8 equatorial; Cl9 on C8 axial; C5 on C14 equatorial	5.53
4	C1-C2-C5-N6 -178°	6.13
5	C1-C2-C5-N6 175°	7.47

CC(C)(C)[C@@H]1NC[C@]2(Cl)CCCN[C@H]12:

conformer	shape	ΔE (kcal/mol)
1	C1-C2-C5-N6 175°; C7 on C8 axial; Cl9 on C8 equatorial; C5 on C14 equatorial	0.00
2	C1-C2-C5-N6 44°; C7 on C8 axial; Cl9 on C8 equatorial; C5 on C14 equatorial	1.34
3	C1-C2-C5-N6 47°	2.72
4	C1-C2-C5-N6 -70°	3.86
5	C1-C2-C5-N6 51°	5.83